Computed reaction energies (gas phase, 298.15 K, ±0.7 kcal/mol)

reaction	type	reaction enthalpy (kcal/mol)
C=CCOC(C=C)P(C)C + chlorine, ClCl → C=CC(Cl)OC(C=C)P(C)C + hydrogen chloride, Cl	chlorination of a saturated carbon	-32.4
C=CCOC(C=C)P(C)C + water, O → C=CCOC(CCO)P(C)C	addition of water to the C=C bond	-7.4
C=CCOC(C=C)P(C)C + chlorine, ClCl → C=CCOC(C=C)P(C)CCl + hydrogen chloride, Cl	chlorination of a saturated carbon	-26.2
C=CCOC(C=C)P(C)C + water, O → C=CC(OCC(C)O)P(C)C	addition of water to the C=C bond	-13.8
CCc1nc(C(C)(C)C)cs1 + chlorine, ClCl → CCc1nc(C(C)(C)CCl)cs1 + hydrogen chloride, Cl	chlorination of a saturated carbon	-29.0
CCc1nc(C(C)(C)C)cs1 + methane, C → isobutane, CC(C)C + CCc1nc(C)cs1	exchange of groups with methane	5.0
CCc1nc(C(C)(C)C)cs1 + chlorine, ClCl → CCc1nc(C(C)(C)C)c(Cl)s1 + hydrogen chloride, Cl	chlorination of the aromatic ring	-22.2
CCc1nc(C(C)(C)C)cs1 + chlorine, ClCl → CC(C)(C)c1csc(CCCl)n1 + hydrogen chloride, Cl	chlorination of a saturated carbon	-28.3